## Conformers, calculated (gas phase, atoms numbered as in the SMILES, hydrogens last, from a machine-learned potential, ±0.004 eV)

### C[C@H]1C[C@H](C(N)=O)S[C@H](CF)O1

{"conformer": "1", "shape": "C3-C4-C5-N6 -143°; C4-C5-N6-H20 16°; S8-C9-C10-F11 165°", "energy_above_the_lowest_ev": 0.000}
{"conformer": "2", "shape": "C3-C4-C5-N6 -146°; C4-C5-N6-H20 16°; S8-C9-C10-F11 56°", "energy_above_the_lowest_ev": 0.036}
{"conformer": "3", "shape": "C3-C4-C5-N6 -135°; C4-C5-N6-H20 16°; S8-C9-C10-F11 -61°", "energy_above_the_lowest_ev": 0.043}
{"conformer": "4", "shape": "C3-C4-C5-N6 -171°; C4-C5-N6-H20 12°; S8-C9-C10-F11 166°; C1 on C2 axial; C5 on C4 equatorial; C10 on C9 equatorial", "energy_above_the_lowest_ev": 0.050}
{"conformer": "5", "shape": "C3-C4-C5-N6 -169°; C4-C5-N6-H20 12°; S8-C9-C10-F11 -55°; C1 on C2 axial; C5 on C4 equatorial; C10 on C9 equatorial", "energy_above_the_lowest_ev": 0.104}

### C[C@H]1C[C@H](C(N)=O)S[C@@H](CF)O1

{"conformer": "1", "shape": "C3-C4-C5-N6 -153°; C4-C5-N6-H20 9°; S8-C9-C10-F11 -63°; C1 on C2 equatorial; C5 on C4 axial; C10 on C9 equatorial", "energy_above_the_lowest_ev": 0.000}
{"conformer": "2", "shape": "C3-C4-C5-N6 -154°; C4-C5-N6-H20 -176°; S8-C9-C10-F11 54°; C1 on C2 equatorial; C5 on C4 axial; C10 on C9 equatorial", "energy_above_the_lowest_ev": 0.049}
{"conformer": "3", "shape": "C3-C4-C5-N6 -94°; C4-C5-N6-H20 -6°; S8-C9-C10-F11 -166°", "energy_above_the_lowest_ev": 0.215}

### O=C(Cc1ccncn1)[C@H]1CCSC[C@H]2CCCNCC[C@H]21

{"conformer": "1", "shape": "O1-C2-C3-C4 -68°; C2-C3-C4-C5 58°; O1-C2-C10-C11 -28°", "energy_above_the_lowest_ev": 0.000}
{"conformer": "2", "shape": "O1-C2-C3-C4 74°; C2-C3-C4-C5 -59°; O1-C2-C10-C11 -114°", "energy_above_the_lowest_ev": 0.078}
{"conformer": "3", "shape": "O1-C2-C3-C4 -73°; C2-C3-C4-C5 58°; O1-C2-C10-C11 -15°", "energy_above_the_lowest_ev": 0.082}
{"conformer": "4", "shape": "O1-C2-C3-C4 98°; C2-C3-C4-C5 -163°; O1-C2-C10-C11 -40°", "energy_above_the_lowest_ev": 0.121}
{"conformer": "5", "shape": "O1-C2-C3-C4 97°; C2-C3-C4-C5 -85°; O1-C2-C10-C11 -29°", "energy_above_the_lowest_ev": 0.142}

### O=C(Cc1ccncn1)[C@H]1CCSC[C@H]2CCCNCC[C@@H]21

{"conformer": "1", "shape": "O1-C2-C3-C4 23°; C2-C3-C4-C5 -90°; O1-C2-C10-C11 -94°", "energy_above_the_lowest_ev": 0.000}
{"conformer": "2", "shape": "O1-C2-C3-C4 -114°; C2-C3-C4-C5 -108°; O1-C2-C10-C11 -89°", "energy_above_the_lowest_ev": 0.032}
{"conformer": "3", "shape": "O1-C2-C3-C4 -75°; C2-C3-C4-C5 54°; O1-C2-C10-C11 107°", "energy_above_the_lowest_ev": 0.072}
{"conformer": "4", "shape": "O1-C2-C3-C4 23°; C2-C3-C4-C5 -65°; O1-C2-C10-C11 110°", "energy_above_the_lowest_ev": 0.074}
{"conformer": "5", "shape": "O1-C2-C3-C4 30°; C2-C3-C4-C5 -80°; O1-C2-C10-C11 -96°", "energy_above_the_lowest_ev": 0.074}

### O=C(Cc1ccncn1)[C@H]1CCSC[C@@H]2CCCNCC[C@H]21

{"conformer": "1", "shape": "O1-C2-C3-C4 -158°; C2-C3-C4-C5 -91°; O1-C2-C10-C11 -35°", "energy_above_the_lowest_ev": 0.000}
{"conformer": "2", "shape": "O1-C2-C3-C4 -113°; C2-C3-C4-C5 -89°; O1-C2-C10-C11 -117°", "energy_above_the_lowest_ev": 0.041}
{"conformer": "3", "shape": "O1-C2-C3-C4 77°; C2-C3-C4-C5 -59°; O1-C2-C10-C11 -113°", "energy_above_the_lowest_ev": 0.046}
{"conformer": "4", "shape": "O1-C2-C3-C4 102°; C2-C3-C4-C5 -86°; O1-C2-C10-C11 -26°", "energy_above_the_lowest_ev": 0.049}
{"conformer": "5", "shape": "O1-C2-C3-C4 -24°; C2-C3-C4-C5 74°; O1-C2-C10-C11 -115°", "energy_above_the_lowest_ev": 0.083}

### C#CCCC(O)(O)SC

{"conformer": "1", "shape": "C2-C3-C4-C5 -66°; C3-C4-C5-O6 -56°; C4-C5-O6-H15 178°; C4-C5-O7-H16 -41°; C4-C5-S8-C9 -78°", "energy_above_the_lowest_ev": 0.000}
{"conformer": "2", "shape": "C2-C3-C4-C5 176°; C3-C4-C5-O6 -180°; C4-C5-O6-H15 -175°; C4-C5-O7-H16 -65°; C4-C5-S8-C9 56°", "energy_above_the_lowest_ev": 0.041}
{"conformer": "3", "shape": "C2-C3-C4-C5 -76°; C3-C4-C5-O6 51°; C4-C5-O6-H15 11°; C4-C5-O7-H16 -177°; C4-C5-S8-C9 -64°", "energy_above_the_lowest_ev": 0.043}
{"conformer": "4", "shape": "C2-C3-C4-C5 179°; C3-C4-C5-O6 -59°; C4-C5-O6-H15 -172°; C4-C5-O7-H16 171°; C4-C5-S8-C9 69°", "energy_above_the_lowest_ev": 0.055}
{"conformer": "5", "shape": "C2-C3-C4-C5 -94°; C3-C4-C5-O6 -178°; C4-C5-O6-H15 -174°; C4-C5-O7-H16 -68°; C4-C5-S8-C9 59°", "energy_above_the_lowest_ev": 0.099}